**Deprotonation enthalpies (computed, gas phase, 298.15 K, from a machine-learned potential, ±0.5 kcal/mol)**

**CNc1cncnn1**

ion formed: atom, deprotonation enthalpy (kcal/mol)
C[N-]c1cncnn1: N, 348.9

**CC(=O)OC(C)CCC(C)(C)C**

[CH2-]C(=O)OC(C)CCC(C)(C)C: C, 371.0

**C#CC1CCN(Cl)CC1**

[C-]#CC1CCN(Cl)CC1: C, 373.4

**CC(=O)NCC(=O)OCCF**

CC(=O)[N-]CC(=O)OCCF: N, 350.4
CC(=O)N[CH-]C(=O)OCCF: C, 355.0
[CH2-]C(=O)NCC(=O)OCCF: C, 368.3